Conformers, computed (gas phase, atoms numbered as in the SMILES, hydrogens last, ±0.1 kcal/mol):

**NCC[C@H]1CCOc2cn(C(N)=O)nc2[C@@H]1[C@H](O)c1ccon1**

conformer	shape	ΔE (kcal/mol)
1	H24-N1-C2-C3 59°; N1-C2-C3-C4 172°; C2-C3-C4-C5 57°; C9-N10-C11-N12 180°; N10-C11-N12-H36 1°; hydrogen bond O18-H···N23 2.08 Å	0.00
2	H24-N1-C2-C3 -63°; N1-C2-C3-C4 -44°; C2-C3-C4-C5 -179°; C9-N10-C11-N12 -179°; N10-C11-N12-H36 175°; hydrogen bond O18-H···N1 1.95 Å	1.93
3	H24-N1-C2-C3 142°; N1-C2-C3-C4 66°; C2-C3-C4-C5 94°; C9-N10-C11-N12 -178°; N10-C11-N12-H36 5°; hydrogen bond O18-H···N1 2.00 Å	2.47
4	H24-N1-C2-C3 50°; N1-C2-C3-C4 59°; C2-C3-C4-C5 57°; C9-N10-C11-N12 -179°; N10-C11-N12-H36 -12°; hydrogen bond O18-H···N14 1.91 Å	3.65
5	H24-N1-C2-C3 67°; N1-C2-C3-C4 -61°; C2-C3-C4-C5 168°; C9-N10-C11-N12 179°; N10-C11-N12-H36 5°	3.68

**NCC[C@H]1CCOc2cn(C(N)=O)nc2[C@@H]1[C@@H](O)c1ccon1**

conformer	shape	ΔE (kcal/mol)
1	H24-N1-C2-C3 61°; N1-C2-C3-C4 55°; C2-C3-C4-C5 53°; C9-N10-C11-N12 177°; N10-C11-N12-H36 -172°; hydrogen bond O18-H···N14 2.13 Å	0.00
2	H24-N1-C2-C3 -67°; N1-C2-C3-C4 -174°; C2-C3-C4-C5 165°; C9-N10-C11-N12 179°; N10-C11-N12-H36 178°	0.95
3	H24-N1-C2-C3 -63°; N1-C2-C3-C4 -179°; C2-C3-C4-C5 148°; C9-N10-C11-N12 177°; N10-C11-N12-H36 -172°; hydrogen bond O18-H···N14 2.06 Å	1.82
4	H24-N1-C2-C3 76°; N1-C2-C3-C4 -70°; C2-C3-C4-C5 -59°; C9-N10-C11-N12 178°; N10-C11-N12-H36 0°; hydrogen bond O18-H···N14 2.23 Å	2.90
5	H24-N1-C2-C3 60°; N1-C2-C3-C4 -179°; C2-C3-C4-C5 76°; C9-N10-C11-N12 -179°; N10-C11-N12-H36 176°	3.14

**NCC[C@H]1Cc2cccc(C(N)=O)c2S[C@H]1S**

conformer	shape	ΔE (kcal/mol)
1	H18-N1-C2-C3 64°; N1-C2-C3-C4 54°; C2-C3-C4-C5 52°; C9-C10-C11-N12 -137°; C10-C11-N12-H30 -10°	0.00
2	H18-N1-C2-C3 -172°; N1-C2-C3-C4 -59°; C2-C3-C4-C5 178°; C9-C10-C11-N12 36°; C10-C11-N12-H30 22°	0.65
3	H18-N1-C2-C3 64°; N1-C2-C3-C4 55°; C2-C3-C4-C5 58°; C9-C10-C11-N12 36°; C10-C11-N12-H30 22°	0.75
4	H18-N1-C2-C3 178°; N1-C2-C3-C4 -52°; C2-C3-C4-C5 -174°; C9-C10-C11-N12 138°; C10-C11-N12-H30 15°	0.83
5	H18-N1-C2-C3 -177°; N1-C2-C3-C4 -174°; C2-C3-C4-C5 176°; C9-C10-C11-N12 138°; C10-C11-N12-H30 15°	1.59

**NCC[C@H]1Cc2cccc(C(N)=O)c2S[C@@H]1S**

conformer	shape	ΔE (kcal/mol)
1	H18-N1-C2-C3 -62°; N1-C2-C3-C4 -61°; C2-C3-C4-C5 -51°; C9-C10-C11-N12 139°; C10-C11-N12-H30 175°	0.00
2	H18-N1-C2-C3 65°; N1-C2-C3-C4 177°; C2-C3-C4-C5 170°; C9-C10-C11-N12 -152°; C10-C11-N12-H30 -176°	0.39
3	H18-N1-C2-C3 -165°; N1-C2-C3-C4 -59°; C2-C3-C4-C5 -48°; C9-C10-C11-N12 -135°; C10-C11-N12-H30 -15°	0.49
4	H18-N1-C2-C3 60°; N1-C2-C3-C4 177°; C2-C3-C4-C5 72°; C9-C10-C11-N12 -150°; C10-C11-N12-H30 -175°	0.74
5	H18-N1-C2-C3 -179°; N1-C2-C3-C4 -170°; C2-C3-C4-C5 -180°; C9-C10-C11-N12 -136°; C10-C11-N12-H30 -176°	1.09

**NCCC[C@]1(C(F)F)CNc2c(/C=N\O)cccc21**

conformer	shape	ΔE (kcal/mol)
1	H20-N1-C2-C3 176°; N1-C2-C3-C4 -66°; C2-C3-C4-C5 157°; C3-C4-C5-C6 -176°; C4-C5-C6-F7 -60°; hydrogen bond N10-H···O15 1.98 Å	0.00
2	H20-N1-C2-C3 173°; N1-C2-C3-C4 -66°; C2-C3-C4-C5 170°; C3-C4-C5-C6 54°; C4-C5-C6-F7 -72°; hydrogen bond N10-H···O15 1.98 Å	0.37
3	H20-N1-C2-C3 -179°; N1-C2-C3-C4 177°; C2-C3-C4-C5 178°; C3-C4-C5-C6 -173°; C4-C5-C6-F7 -176°; hydrogen bond N10-H···O15 1.98 Å	0.63
4	H20-N1-C2-C3 176°; N1-C2-C3-C4 -62°; C2-C3-C4-C5 -176°; C3-C4-C5-C6 -60°; C4-C5-C6-F7 -58°; hydrogen bond N10-H···O15 1.97 Å	0.87
5	H20-N1-C2-C3 -71°; N1-C2-C3-C4 56°; C2-C3-C4-C5 77°; C3-C4-C5-C6 176°; C4-C5-C6-F7 178°; hydrogen bond N10-H···O15 1.97 Å	1.02

**NCCC[C@]1(NN)CCc2c[nH]c(NS(=O)(=O)c3ccno3)c21**

conformer	shape	ΔE (kcal/mol)
1	H24-N1-C2-C3 -80°; N1-C2-C3-C4 65°; C2-C3-C4-C5 -168°; C3-C4-C5-N6 59°; C4-C5-N6-N7 54°	0.00
2	H24-N1-C2-C3 -85°; N1-C2-C3-C4 -100°; C2-C3-C4-C5 71°; C3-C4-C5-N6 -72°; C4-C5-N6-N7 -179°; hydrogen bond N7-H···O17 2.28 Å; hydrogen bond N14-H···N1 1.89 Å	3.95
3	H24-N1-C2-C3 169°; N1-C2-C3-C4 72°; C2-C3-C4-C5 -78°; C3-C4-C5-N6 -158°; C4-C5-N6-N7 75°; hydrogen bond N12-H···O17 2.19 Å	4.44
4	H24-N1-C2-C3 -55°; N1-C2-C3-C4 178°; C2-C3-C4-C5 179°; C3-C4-C5-N6 -171°; C4-C5-N6-N7 -67°; hydrogen bond N12-H···O17 2.27 Å	4.54
5	H24-N1-C2-C3 169°; N1-C2-C3-C4 63°; C2-C3-C4-C5 170°; C3-C4-C5-N6 62°; C4-C5-N6-N7 -175°; hydrogen bond N12-H···O17 2.28 Å	7.01